Geometry of CC(=O)[C@@H]1C[N@]1CCl, C5H8ClNO (calculated, gas phase, Å, at the energy minimum):

16
C5H8ClNO
Cl -0.856 0.781 -2.451
C 0.620 -0.595 0.196
H -1.931 -1.635 -0.241
O -0.935 0.901 1.183
C -1.748 -1.306 0.783
C 1.773 0.315 0.420
H -2.666 -0.941 1.229
C 0.448 1.339 -1.371
N 1.199 0.195 -0.911
H 2.762 -0.102 0.534
H -1.376 -2.167 1.340
H 0.795 -1.655 0.075
C -0.712 -0.219 0.772
H 1.111 1.963 -1.962
H 1.549 1.213 0.983
H -0.032 1.913 -0.581

Rotational constants (GHz): 2.198, 1.464, 1.098